## Reaction enthalpies from bond strengths, computed (gas phase, 298.15 K, bond dissociation enthalpies in kcal/mol, ±0.6 kcal/mol)

Nc1ccc(C=NOC(=O)CCCO)cc1 + Br → OCCBr + CC(=O)ON=Cc1ccc(N)cc1; broken C-C in Nc1ccc(C=NOC(=O)CCCO)cc1 87.5, Br-H in Br 87.2; formed C-Br in OCCBr 72.4, C-H in CC(=O)ON=Cc1ccc(N)cc1 98.5; ΔH 174.7 - 170.9 = 3.8 kcal/mol